**Proton affinities of CC(=O)NCSSCC(=O)O (calculated, isolated molecules, 298.15 K, ±0.02 eV)**

| ion formed | atom | proton affinity (eV) |
| --- | --- | --- |
| CC(=[OH+])NCSSCC(=O)O | O | 9.674 |
| CC(=O)NCSSCC(O)=[OH+] | O | 9.221 |
| CC(=O)NC[SH+]SCC(=O)O | S | 8.658 |
| CC(=O)NCS[SH+]CC(=O)O | S | 8.477 |